Computed bond lengths and angles (gas phase, atoms numbered as in the SMILES, hydrogens last):

**O=C(O)c1cc2c(nn1)CCSC2**

bond	length (Å)
O1=C2	1.201
C2-O3	1.332
C2-C4	1.501
C4:C5	1.388
C5:C6	1.380
C6:C7	1.407
C7:N8	1.337
N8:N9	1.323
C7-C10	1.506
C10-C11	1.518
C11-S12	1.804
S12-C13	1.800
N9:C4	1.328
C13-C6	1.505

angle	value (degrees)
O1-C2-O3	123.4
O1-C2-C4	122.4
O3-C2-C4	114.2
C2-C4-C5	121.2
C2-C4-N9	115.5
C5-C4-N9	123.3
C4-C5-C6	117.6
C5-C6-C7	116.6
C5-C6-C13	120.1
C7-C6-C13	123.3
C6-C7-N8	122.7
C6-C7-C10	123.8
N8-C7-C10	113.5
C7-N8-N9	120.0

**O=C(O)c1cc2ccccc2cc1O**

bond	length (Å)
O1=C2	1.218
C2-O3	1.340
C2-C4	1.468
C4:C5	1.381
C5:C6	1.405
C6:C7	1.420
C7:C8	1.368
C8:C9	1.416
C9:C10	1.369
C10:C11	1.420
C11:C12	1.409
C12:C13	1.375
C13-O14	1.345
C13:C4	1.427
C11:C6	1.421

angle	value (degrees)
O1-C2-O3	121.1
O1-C2-C4	124.6
O3-C2-C4	114.4
C2-C4-C5	120.8
C2-C4-C13	119.3
C5-C4-C13	119.9
C4-C5-C6	121.3
C5-C6-C7	121.8
C5-C6-C11	118.6
C7-C6-C11	119.6
C6-C7-C8	120.5
C7-C8-C9	120.0
C8-C9-C10	120.8
C9-C10-C11	120.6

**O=C(O)c1cc2cncnc2cc1O**

bond	length (Å)
O1=C2	1.217
C2-O3	1.338
C2-C4	1.470
C4:C5	1.379
C5:C6	1.403
C6:C7	1.413
C7:N8	1.310
N8:C9	1.365
C9:N10	1.308
N10:C11	1.366
C11:C12	1.402
C12:C13	1.378
C13-O14	1.338
C13:C4	1.432
C11:C6	1.415

angle	value (degrees)
O1-C2-O3	121.4
O1-C2-C4	124.4
O3-C2-C4	114.2
C2-C4-C5	120.8
C2-C4-C13	119.3
C5-C4-C13	119.9
C4-C5-C6	120.3
C5-C6-C7	123.7
C5-C6-C11	119.6
C7-C6-C11	116.7
C6-C7-N8	122.8
C7-N8-C9	115.5
N8-C9-N10	128.2
C9-N10-C11	116.4

**O=C(O)c1cc2ncnnc2cc1Oc1ccccc1**

bond	length (Å)
O1=C2	1.200
C2-O3	1.335
C2-C4	1.514
C4:C5	1.372
C5:C6	1.412
C6:N7	1.353
N7:C8	1.310
C8:N9	1.365
N9:N10	1.298
N10:C11	1.363
C11:C12	1.411
C12:C13	1.368
C13-O14	1.372
O14-C15	1.395
C15:C16	1.384
C16:C17	1.391
C17:C18	1.391
C18:C19	1.391
C19:C20	1.391
C13:C4	1.433
C20:C15	1.385
C11:C6	1.406

angle	value (degrees)
O1-C2-O3	121.0
O1-C2-C4	120.9
O3-C2-C4	118.1
C2-C4-C5	115.6
C2-C4-C13	125.5
C5-C4-C13	119.0
C4-C5-C6	120.7
C5-C6-N7	120.8
C5-C6-C11	119.2
N7-C6-C11	120.0
C6-N7-C8	114.5
N7-C8-N9	127.3
C8-N9-N10	118.8
N9-N10-C11	118.3

**O=C(O)c1cc2nncnc2nn1**

bond	length (Å)
O1=C2	1.199
C2-O3	1.332
C2-C4	1.503
C4:C5	1.371
C5:C6	1.398
C6:N7	1.374
N7:N8	1.287
N8:C9	1.381
C9:N10	1.303
N10:C11	1.354
C11:N12	1.363
N12:N13	1.296
N13:C4	1.360
C11:C6	1.401

angle	value (degrees)
O1-C2-O3	123.6
O1-C2-C4	121.9
O3-C2-C4	114.5
C2-C4-C5	121.2
C2-C4-N13	115.0
C5-C4-N13	123.7
C4-C5-C6	115.4
C5-C6-N7	120.4
C5-C6-C11	118.2
N7-C6-C11	121.3
C6-N7-N8	117.8
N7-N8-C9	118.9
N8-C9-N10	127.6
C9-N10-C11	114.2

**O=C(O)c1cc2sncc2nc1NC(=O)[C@H]1C[C@H](F)CCCO1**

bond	length (Å)
O1=C2	1.202
C2-O3	1.344
C2-C4	1.489
C4:C5	1.380
C5:C6	1.397
C6:S7	1.717
S7:N8	1.664
N8:C9	1.306
C9:C10	1.432
C10:N11	1.345
N11:C12	1.318
C12-N13	1.395
N13-C14	1.363
C14=O15	1.215
C14-C16	1.528
C16-C17	1.526
C17-C18	1.519
C18-F19	1.396
C18-C20	1.516
C20-C21	1.525
C21-C22	1.518
C22-O23	1.424
C12:C4	1.423
O23-C16	1.416
C10:C6	1.401

angle	value (degrees)
O1-C2-O3	123.4
O1-C2-C4	124.5
O3-C2-C4	111.8
C2-C4-C5	118.8
C2-C4-C12	121.8
C5-C4-C12	119.0
C4-C5-C6	117.7
C5-C6-S7	132.5
C5-C6-C10	118.8
S7-C6-C10	108.6
C6-S7-N8	94.5
S7-N8-C9	111.0
N8-C9-C10	115.8
C9-C10-N11	126.1